**Bonds broken and formed (calculated, isolated molecules, 298.15 K, bond dissociation enthalpies in kJ/mol, ±3 kJ/mol)**

OCc1nc2ccc(Cc3ccccc3)cc2[nH]1 + ClCl → Cl + OCc1nc2ccc(Cc3ccccc3Cl)cc2[nH]1: ΔH -124 kJ/mol
  broken: H-C in OCc1nc2ccc(Cc3ccccc3)cc2[nH]1 471, Cl-Cl in ClCl 242
  formed: H-Cl in Cl 431, C-Cl in OCc1nc2ccc(Cc3ccccc3Cl)cc2[nH]1 406